One bond to hydrogen stretched or pressed, computed positions (Å) and forces (eV/Å, ±0.009). Atoms in the order of the SMILES, hydrogens last

molecule                    bond    relaxed length (Å)  length (Å)  force on H, away from its neighbour (eV/Å)  energy above the relaxed shape (eV)
C#C/C(=C\C=C)C1CC1          C7–H15  1.083               1.299       -4.048                                      0.537
C[C@@H](Cl)S(C)(=O)=O       C5–H14  1.086               1.304       -4.077                                      0.542
CP(C)C[SiH2]CF              C1–H9   1.092               1.004       3.666                                       0.147
[SiH3]N1C=CCC1              C5–H12  1.093               1.422       -4.156                                      0.938
COCCC(=S)OCS                C3–H13  1.095               1.007       3.624                                       0.146
C[S@@](=O)[C@H](S)c1ccccc1  C1–H13  1.089               1.001       3.765                                       0.151

## C#C/C(=C\C=C)C1CC1

C1: at (-0.124, 3.030, -0.295); force (0.001, -0.052, 0.007)
C2: at (-0.170, 1.823, -0.262); force (0.017, 0.064, -0.005)
C3: at (-0.219, 0.393, -0.283); force (-0.104, 0.059, -0.189)
C4: at (-0.519, -0.313, 0.827); force (-0.018, -0.069, 0.007)
C5: at (-0.791, 0.264, 2.128); force (0.024, 0.010, -0.041)
C6: at (-1.098, -0.476, 3.201); force (-0.004, -0.047, 0.017)
C7: at (0.083, -0.234, -1.599); force (-2.114, 1.105, -2.674)
C8: at (1.519, -0.475, -1.985); force (-0.075, 0.076, -0.119)
C9: at (0.604, -1.635, -1.701); force (-0.086, 0.036, -0.068)
H10: at (-0.083, 4.091, -0.313); force (-0.002, 0.002, -0.001)
H11: at (-0.566, -1.393, 0.749); force (-0.008, 0.019, -0.004)
H12: at (-0.738, 1.342, 2.209); force (-0.001, 0.018, 0.003)
H13: at (-1.297, -0.021, 4.159); force (-0.006, 0.007, 0.003)
H14: at (-1.158, -1.555, 3.138); force (0.006, 0.021, -0.001)
H15: at (-0.686, 0.168, -2.565); force (2.378, -1.237, 3.033)
H16: at (2.266, -0.243, -1.241); force (-0.013, 0.021, 0.009)
H17: at (1.808, -0.284, -3.006); force (0.015, -0.015, 0.005)
H18: at (0.775, -2.183, -0.787); force (-0.023, -0.006, 0.020)
H19: at (0.266, -2.233, -2.532); force (0.012, -0.013, -0.004)

## C[C@@H](Cl)S(C)(=O)=O

C1: at (1.782, 0.282, -0.971); force (-0.003, -0.006, 0.015)
C2: at (0.793, -0.397, -0.048); force (0.011, 0.014, -0.003)
Cl3: at (1.375, -0.420, 1.629); force (-0.002, 0.002, 0.002)
S4: at (-0.783, 0.473, -0.150); force (0.034, -0.231, -0.146)
C5: at (-1.826, -0.356, 1.005); force (-0.070, -3.485, -0.804)
O6: at (-1.270, 0.202, -1.472); force (0.009, 0.038, 0.013)
O7: at (-0.592, 1.821, 0.288); force (-0.040, 0.009, 0.054)
H8: at (2.728, -0.252, -0.935); force (-0.007, 0.006, -0.001)
H9: at (1.936, 1.311, -0.656); force (0.009, 0.001, -0.002)
H10: at (1.397, 0.268, -1.988); force (0.000, 0.004, -0.001)
H11: at (0.592, -1.425, -0.339); force (-0.010, -0.002, 0.001)
H12: at (-2.808, 0.088, 0.860); force (-0.060, -0.156, -0.043)
H13: at (-1.467, -0.181, 2.013); force (0.026, -0.170, 0.013)
H14: at (-1.860, -1.627, 0.716); force (0.106, 3.975, 0.902)

## CP(C)C[SiH2]CF

C1: at (0.781, 2.477, 0.478); force (3.210, -1.184, -0.668)
P2: at (0.694, 0.859, -0.385); force (0.087, -0.049, -0.029)
C3: at (-0.463, 1.320, -1.733); force (-0.014, 0.036, -0.006)
C4: at (-0.475, -0.024, 0.733); force (-0.021, 0.010, -0.007)
Si5: at (-0.777, -1.791, 0.209); force (-0.004, 0.010, 0.007)
C6: at (0.806, -2.779, 0.485); force (0.024, -0.012, -0.021)
F7: at (1.143, -2.715, 1.846); force (0.004, 0.002, 0.016)
H8: at (1.319, 3.192, -0.144); force (0.054, -0.047, 0.004)
H9: at (-0.134, 2.838, 0.677); force (-3.358, 1.289, 0.711)
H10: at (1.330, 2.362, 1.412); force (0.061, -0.025, -0.029)
H11: at (-0.753, 0.434, -2.296); force (-0.005, -0.011, -0.001)
H12: at (-1.362, 1.804, -1.345); force (0.002, 0.000, -0.008)
H13: at (0.039, 2.003, -2.418); force (-0.008, -0.013, 0.014)
H14: at (-1.412, 0.531, 0.832); force (-0.014, -0.007, 0.009)
H15: at (-0.012, -0.073, 1.723); force (0.003, -0.002, 0.010)
H16: at (-1.868, -2.396, 0.997); force (0.001, 0.000, -0.005)
H17: at (-1.118, -1.880, -1.229); force (0.002, -0.003, -0.003)
H18: at (1.641, -2.363, -0.081); force (-0.017, -0.010, 0.005)
H19: at (0.701, -3.831, 0.219); force (-0.006, 0.016, 0.002)

## [SiH3]N1C=CCC1

Si1: at (0.890, 1.014, 1.794); force (0.035, 0.051, 0.039)
N2: at (0.048, 0.335, 0.461); force (-0.057, -0.056, -0.074)
C3: at (-1.025, -0.561, 0.533); force (0.122, 0.104, 0.057)
C4: at (-1.334, -1.111, -0.646); force (0.008, 0.184, -0.378)
C5: at (-0.444, -0.519, -1.711); force (-1.786, 2.175, -1.513)
C6: at (0.659, 0.144, -0.869); force (-0.215, 0.252, -0.090)
H7: at (-0.067, 1.116, 2.910); force (-0.006, -0.007, -0.006)
H8: at (2.053, 0.204, 2.227); force (-0.011, -0.007, -0.008)
H9: at (1.400, 2.343, 1.406); force (-0.010, -0.013, -0.001)
H10: at (-1.522, -0.711, 1.479); force (0.011, -0.017, 0.000)
H11: at (-2.158, -1.781, -0.823); force (0.022, 0.019, -0.017)
H12: at (-1.157, 0.440, -2.481); force (2.108, -2.819, 2.210)
H13: at (-0.029, -1.252, -2.400); force (-0.193, 0.242, -0.212)
H14: at (1.518, -0.530, -0.785); force (-0.039, -0.070, -0.035)
H15: at (1.003, 1.093, -1.275); force (0.011, -0.036, 0.026)

## COCCC(=S)OCS

C1: at (2.229, -1.282, 1.716); force (0.020, 0.016, -0.047)
O2: at (0.984, -1.092, 1.084); force (-0.050, -0.013, 0.144)
C3: at (1.058, -1.365, -0.296); force (-2.462, -1.900, 1.356)
C4: at (-0.284, -1.019, -0.905); force (-0.053, -0.070, 0.006)
C5: at (-0.593, 0.447, -0.762); force (-0.011, 0.021, 0.015)
S6: at (0.344, 1.637, -1.376); force (-0.001, -0.023, 0.005)
O7: at (-1.718, 0.619, -0.074); force (0.028, -0.013, -0.015)
C8: at (-2.170, 1.953, 0.178); force (0.011, 0.003, 0.019)
S9: at (-3.100, 2.671, -1.177); force (0.003, 0.015, -0.020)
H10: at (2.574, -2.315, 1.606); force (-0.006, 0.002, 0.005)
H11: at (2.096, -1.059, 2.770); force (-0.001, 0.004, 0.015)
H12: at (2.987, -0.613, 1.298); force (0.003, -0.009, 0.017)
H13: at (1.782, -0.812, -0.725); force (2.609, 1.999, -1.526)
H14: at (1.281, -2.425, -0.464); force (-0.059, -0.036, 0.022)
H15: at (-0.266, -1.263, -1.967); force (-0.002, 0.006, 0.012)
H16: at (-1.070, -1.595, -0.421); force (-0.007, 0.005, -0.011)
H17: at (-2.851, 1.859, 1.016); force (-0.007, 0.005, 0.002)
H18: at (-1.319, 2.579, 0.429); force (-0.005, -0.004, -0.002)
H19: at (-2.027, 3.025, -1.895); force (-0.009, -0.007, 0.008)

## C[S@@](=O)[C@H](S)c1ccccc1

C1: at (0.055, 1.024, 2.349); force (1.478, 2.718, -1.825)
S2: at (1.609, 0.439, 1.661); force (0.065, 0.039, -0.060)
O3: at (2.351, -0.183, 2.785); force (-0.027, -0.004, 0.004)
C4: at (0.884, -0.954, 0.704); force (0.024, 0.004, 0.026)
S5: at (2.260, -1.964, 0.105); force (-0.019, 0.005, -0.009)
C6: at (0.050, -0.439, -0.426); force (-0.002, 0.016, -0.034)
C7: at (0.617, 0.356, -1.426); force (0.005, -0.019, 0.019)
C8: at (-0.178, 0.873, -2.441); force (-0.030, 0.000, -0.006)
C9: at (-1.542, 0.599, -2.472); force (0.016, -0.005, 0.001)
C10: at (-2.109, -0.199, -1.484); force (-0.035, 0.023, -0.027)
C11: at (-1.316, -0.712, -0.465); force (0.003, -0.022, 0.032)
H12: at (-0.598, 1.364, 1.547); force (0.039, 0.045, -0.015)
H13: at (-0.363, 0.281, 2.873); force (-1.566, -2.808, 1.959)
H14: at (0.306, 1.851, 3.009); force (0.019, 0.014, -0.071)
H15: at (0.285, -1.524, 1.415); force (-0.013, -0.017, -0.007)
H16: at (2.862, -2.043, 1.302); force (0.010, 0.005, 0.014)
H17: at (1.678, 0.561, -1.406); force (0.003, 0.001, 0.002)
H18: at (0.267, 1.490, -3.209); force (0.004, -0.001, -0.002)
H19: at (-2.158, 1.001, -3.264); force (0.004, -0.005, 0.006)
H20: at (-3.167, -0.421, -1.507); force (0.017, 0.000, 0.002)
H21: at (-1.758, -1.333, 0.305); force (0.006, 0.010, -0.009)